**Calculated reaction enthalpies from bond strengths (gas phase, 298.15 K, bond dissociation enthalpies in kcal/mol, ±0.6 kcal/mol)**

O=[N+]([O-])NCC=CCC(F)(F)F + OO → O=[N+]([O-])NCO + OC=CCC(F)(F)F
Broken: C-C in O=[N+]([O-])NCC=CCC(F)(F)F 95.3, O-O in OO 50.1
Formed: C-O in O=[N+]([O-])NCO 93.3, C-O in OC=CCC(F)(F)F 109.9
ΔH = 145.4 - 203.2 = -57.8 kcal/mol